Electron affinities of radicals (computed, isolated molecules, 298.15 K, machine-learned potential, ±0.5 kcal/mol)

radical: anion | electron affinity (kcal/mol)
- [O]CCOC=CC=O: O=CC=COCC[O-] | 56.5